## Reaction energies (calculated, gas phase, 298.15 K, ±0.019 eV)

reaction: type | ΔH (eV)
COCS + ClCl = SCOCCl + Cl: chlorination of a saturated carbon | -1.388
COCS + ClCl = COC(S)Cl + Cl: chlorination of a saturated carbon | -1.286